Electron affinities of radicals (computed, gas phase, 298.15 K, ±0.03 eV):

{"radical": "N#Cc1cccc(C(=O)OCC[O])c1", "anion": "N#Cc1cccc(C(=O)OCC[O-])c1", "electron_affinity_ev": 2.439}
{"radical": "N#Cc1cccc(C(=O)OC[S])c1", "anion": "N#Cc1cccc(C(=O)OC[S-])c1", "electron_affinity_ev": 2.755}
{"radical": "[NH]C(=O)COC(=O)c1cccc(C(F)(F)F)c1", "anion": "[NH-]C(=O)COC(=O)c1cccc(C(F)(F)F)c1", "electron_affinity_ev": 3.429}
{"radical": "NC(=O)[CH]OC(=O)c1cccc(C(F)(F)F)c1", "anion": "NC(=O)[CH-]OC(=O)c1cccc(C(F)(F)F)c1", "electron_affinity_ev": 1.988}
{"radical": "[NH]C(=O)COC(=O)c1cccc(C2CC2)c1", "anion": "[NH-]C(=O)COC(=O)c1cccc(C2CC2)c1", "electron_affinity_ev": 3.202}
{"radical": "NC(=O)[CH]OC(=O)c1cccc(C2CC2)c1", "anion": "NC(=O)[CH-]OC(=O)c1cccc(C2CC2)c1", "electron_affinity_ev": 1.757}
{"radical": "[NH]C(=O)COC(=O)c1cccc(C=O)c1", "anion": "[NH-]C(=O)COC(=O)c1cccc(C=O)c1", "electron_affinity_ev": 3.446}
{"radical": "NC(=O)[CH]OC(=O)c1cccc(C=O)c1", "anion": "NC(=O)[CH-]OC(=O)c1cccc(C=O)c1", "electron_affinity_ev": 1.983}
{"radical": "[NH]C(=O)COC(=O)c1cccc(CO)c1", "anion": "[NH-]C(=O)COC(=O)c1cccc(CO)c1", "electron_affinity_ev": 3.346}
{"radical": "NC(=O)[CH]OC(=O)c1cccc(CO)c1", "anion": "NC(=O)[CH-]OC(=O)c1cccc(CO)c1", "electron_affinity_ev": 1.847}
{"radical": "NC(=O)COC(=O)c1cccc(C[O])c1", "anion": "NC(=O)COC(=O)c1cccc(C[O-])c1", "electron_affinity_ev": 2.665}
{"radical": "[NH]C(=O)COC(=O)c1cccc(Cl)c1", "anion": "[NH-]C(=O)COC(=O)c1cccc(Cl)c1", "electron_affinity_ev": 3.298}
{"radical": "NC(=O)[CH]OC(=O)c1cccc(Cl)c1", "anion": "NC(=O)[CH-]OC(=O)c1cccc(Cl)c1", "electron_affinity_ev": 1.919}
{"radical": "[NH]C(=O)COC(=O)c1cccc(F)c1", "anion": "[NH-]C(=O)COC(=O)c1cccc(F)c1", "electron_affinity_ev": 3.268}
{"radical": "NC(=O)[CH]OC(=O)c1cccc(F)c1", "anion": "NC(=O)[CH-]OC(=O)c1cccc(F)c1", "electron_affinity_ev": 1.902}
{"radical": "[NH]C(=O)COC(=O)c1cccc([N+](=O)[O-])c1", "anion": "[NH-]C(=O)COC(=O)c1cccc([N+](=O)[O-])c1", "electron_affinity_ev": 3.448}
{"radical": "NC(=O)[CH]OC(=O)c1cccc([N+](=O)[O-])c1", "anion": "NC(=O)[CH-]OC(=O)c1cccc([N+](=O)[O-])c1", "electron_affinity_ev": 2.070}